Electron affinities of radicals (calculated, gas phase, 298.15 K, ±2 kJ/mol)

| radical | anion | electron affinity (kJ/mol) |
| --- | --- | --- |
| [O]C(=O)C1CCC(c2cccs2)CC1 | O=C([O-])C1CCC(c2cccs2)CC1 | 342 |
| O=C(O)[C]1CCC(c2cccs2)CC1 | O=C(O)[C-]1CCC(c2cccs2)CC1 | 166 |
| [C]#CCNS(=O)(=O)c1cccc(C=O)c1 | [C-]#CCNS(=O)(=O)c1cccc(C=O)c1 | 374 |
| C#CC[N]S(=O)(=O)c1cccc(C=O)c1 | C#CC[N-]S(=O)(=O)c1cccc(C=O)c1 | 348 |